# Geometry and vibrations (calculated, isolated molecules, Å, at the energy minimum)

## C[C@H](c1ccccc1)c1c(Sc2ccsn2)[nH]c2c1CC[C@@H](N)C2, C19H21N3S2

Vibrational wavenumbers, cm⁻¹: 22, 35, 44, 56, 57, 83, 87, 107, 147, 165, 171, 207, 210, 226, 237, 245, 257, 268, 274, 316, 334, 353, 389, 400, 408, 440, 466, 472, 487, 496, 514, 535, 562, 608, 624, 649, 660, 663, 672, 707, 714, 726, 746, 783, 795, 818, 825, 840, 850, 853, 881, 892, 908, 913, 922, 941, 983, 996, 1001, 1002, 1020, 1047, 1049, 1059, 1082, 1088, 1098, 1107, 1123, 1146, 1160, 1171, 1174, 1178, 1187, 1198, 1219, 1226, 1249, 1275, 1294, 1306, 1340, 1344, 1346, 1349, 1354, 1377, 1383, 1388, 1398, 1409, 1427, 1435, 1478, 1486, 1489, 1497, 1500, 1509, 1515, 1520, 1524, 1530, 1616, 1630, 1649, 1658, 3000, 3008, 3021, 3031, 3040, 3041, 3069, 3075, 3077, 3116, 3130, 3169, 3172, 3183, 3192, 3203, 3231, 3250, 3485, 3573, 3662
Zero-point energy: 965.3 kJ/mol
Entropy at 298.15 K (vibrations below 60 cm^-1 counted as 60): 641.6 J/(mol K)
Rotational constants (GHz): 0.351, 0.149, 0.130

45
C[C@H](c1ccccc1)c1c(Sc2ccsn2)[nH]c2c1CC[C@@H](N)C2
H 0.617 -2.606 -1.025
C -3.293 -2.504 -1.286
H 2.414 4.749 1.536
H 3.787 2.489 0.305
C -1.227 -2.538 2.041
H 0.778 1.667 -1.768
C 2.872 2.954 0.684
H 1.582 2.669 2.373
N 3.243 4.261 1.217
H -4.987 -1.193 -1.453
H -1.430 -3.556 -1.115
H -4.009 -0.719 2.154
H 0.781 -0.223 -2.925
C -1.742 -0.208 -1.453
C -1.891 -1.282 1.958
C -1.905 -2.591 -1.240
C -3.127 -0.116 -1.504
H -3.890 -3.402 -1.208
H 2.142 -1.267 -2.501
C -3.228 -1.462 2.168
C 1.766 0.837 1.287
S -3.541 -3.108 2.449
C 0.944 -0.764 -0.088
H -1.410 -0.344 1.735
C 1.631 1.619 -1.090
C 1.056 -1.219 -2.584
N 1.498 -0.275 2.025
C 0.398 -1.558 -1.245
H 2.496 1.364 -1.709
N -1.973 -3.592 2.296
H -3.598 0.853 -1.604
C 1.428 0.579 -0.026
S 0.508 -2.805 1.824
C 2.346 2.097 1.832
C 1.849 2.993 -0.453
H 1.661 -0.392 3.009
H 2.181 3.706 -1.211
H 0.734 -1.929 -3.344
C -1.113 -1.447 -1.322
H -1.145 0.694 -1.498
C 1.001 -1.261 1.202
H 3.152 1.896 2.539
C -3.909 -1.265 -1.420
H 0.902 3.367 -0.049
H 3.650 4.833 0.488

## C[C@H](c1ccccc1)c1cc(SC(F)F)nnc1B(O)O, C13H13BF2N2O2S

Vibrational wavenumbers, cm⁻¹: 19, 25, 33, 51, 53, 75, 91, 102, 157, 163, 172, 200, 225, 239, 271, 279, 300, 320, 380, 406, 408, 411, 438, 470, 473, 497, 557, 572, 593, 623, 628, 631, 652, 677, 709, 722, 735, 764, 792, 805, 815, 857, 910, 915, 927, 988, 1005, 1014, 1020, 1021, 1051, 1058, 1079, 1088, 1104, 1117, 1123, 1127, 1152, 1174, 1184, 1208, 1220, 1234, 1296, 1313, 1319, 1342, 1350, 1365, 1372, 1389, 1411, 1441, 1470, 1482, 1507, 1521, 1535, 1550, 1610, 1631, 1653, 3010, 3049, 3118, 3157, 3163, 3167, 3176, 3182, 3193, 3205, 3212, 3730, 3845
Zero-point energy: 663.2 kJ/mol
Entropy at 298.15 K (vibrations below 60 cm^-1 counted as 60): 604.2 J/(mol K)
Rotational constants (GHz): 0.567, 0.140, 0.130

34
C[C@H](c1ccccc1)c1cc(SC(F)F)nnc1B(O)O
H 3.370 2.446 -0.229
H 0.162 -0.241 2.278
H -1.022 2.883 1.981
H 2.024 0.442 0.222
C -0.375 0.243 1.455
C 0.711 -5.305 -1.753
H 0.947 -4.628 -2.567
C -0.783 -0.515 -1.004
N -0.680 -1.458 -1.951
H -1.813 1.025 2.871
O -1.624 0.801 -2.984
F 1.535 -6.375 -1.765
C -0.056 2.773 1.511
C 0.244 -2.934 -0.482
H 2.533 4.683 0.434
C 2.411 2.545 0.260
N -0.176 -2.666 -1.710
C -0.331 -0.756 0.318
O -1.816 1.849 -0.892
H -1.347 -0.053 -3.343
C 1.943 3.800 0.632
C 0.403 1.512 1.142
F -0.545 -5.761 -1.907
C 0.191 -2.006 0.563
C 0.708 3.908 1.260
C -1.809 0.460 1.940
C 1.647 1.413 0.516
B -1.433 0.787 -1.645
H 0.568 -2.271 1.543
H -2.400 0.994 1.202
H 0.333 4.879 1.552
H -2.277 -0.504 2.136
H -2.178 2.548 -1.443
S 0.934 -4.516 -0.140

## C[C@H](c1ccccc1)c1ccc(S(=O)(=O)c2cnsn2)c(C#N)n1, C16H12N4O2S2

Vibrational wavenumbers, cm⁻¹: 11, 18, 26, 35, 52, 61, 93, 125, 134, 143, 158, 178, 207, 214, 234, 244, 280, 311, 319, 341, 350, 377, 410, 422, 450, 475, 508, 528, 537, 560, 584, 590, 625, 629, 672, 689, 707, 710, 718, 726, 773, 792, 807, 815, 855, 860, 872, 913, 922, 933, 967, 990, 1006, 1009, 1010, 1021, 1050, 1067, 1084, 1097, 1119, 1160, 1174, 1175, 1201, 1202, 1214, 1221, 1239, 1291, 1295, 1302, 1342, 1360, 1366, 1374, 1402, 1412, 1420, 1472, 1476, 1489, 1497, 1508, 1531, 1600, 1617, 1632, 1651, 2287, 3048, 3053, 3125, 3146, 3168, 3181, 3190, 3198, 3200, 3208, 3218, 3251
Zero-point energy: 677.7 kJ/mol
Entropy at 298.15 K (vibrations below 60 cm^-1 counted as 60): 630.4 J/(mol K)
Rotational constants (GHz): 0.353, 0.127, 0.113

36
C[C@H](c1ccccc1)c1ccc(S(=O)(=O)c2cnsn2)c(C#N)n1
H -2.872 3.240 -0.299
C -3.734 -0.138 0.195
H -5.243 -1.394 1.062
S 3.863 -3.448 1.390
N 4.989 -2.307 1.651
H -1.110 1.196 1.864
H -4.173 -0.170 -0.794
C -1.868 2.858 -0.472
C 1.928 -0.267 -1.452
C -4.340 -0.828 1.242
O 3.432 -1.813 -2.853
H -4.252 -1.320 3.329
H -1.259 3.068 0.404
H -1.233 -0.526 -2.595
C -0.561 0.780 -1.024
C -0.386 -0.193 -2.013
H -2.182 -0.019 3.721
C -2.018 0.634 1.689
C 3.915 -1.803 -0.293
C -3.784 -0.787 2.514
N 3.516 1.523 1.152
H 1.058 -1.475 -2.985
C -2.621 -0.054 2.734
C 2.698 1.177 0.410
H -2.539 1.179 -1.627
C 1.664 0.697 -0.477
O 4.471 0.191 -1.797
H -1.432 3.385 -1.320
C -2.573 0.600 0.408
N 3.241 -2.903 -0.003
N 0.452 1.213 -0.268
C -1.928 1.356 -0.740
H 5.549 -0.579 0.597
S 3.550 -0.899 -1.765
C 4.912 -1.448 0.648
C 0.872 -0.724 -2.231

## C[C@H](c1ccccc1)c1cccc(S)c1, C14H14S

Vibrational wavenumbers, cm⁻¹: 19, 27, 52, 114, 128, 165, 190, 221, 269, 291, 299, 334, 409, 412, 417, 450, 478, 574, 602, 624, 631, 689, 708, 713, 766, 789, 808, 859, 862, 892, 907, 929, 936, 988, 988, 1005, 1007, 1016, 1020, 1050, 1063, 1088, 1106, 1121, 1134, 1173, 1187, 1204, 1223, 1226, 1277, 1321, 1336, 1347, 1351, 1368, 1410, 1464, 1484, 1502, 1506, 1515, 1533, 1624, 1632, 1638, 1653, 2716, 3031, 3036, 3114, 3121, 3166, 3166, 3174, 3181, 3185, 3191, 3200, 3201, 3208
Zero-point energy: 620.9 kJ/mol
Entropy at 298.15 K (vibrations below 60 cm^-1 counted as 60): 487.2 J/(mol K)
Rotational constants (GHz): 0.821, 0.338, 0.294

29
C[C@H](c1ccccc1)c1cccc(S)c1
C -1.731 -1.485 0.763
C 1.216 0.393 0.107
C 2.147 1.400 0.344
C 1.756 0.477 -2.251
C 1.025 -0.063 -1.197
C 2.688 1.487 -2.005
H 2.297 1.764 1.353
H 0.569 0.425 2.116
S 1.560 -0.067 -3.918
C 2.878 1.942 -0.709
C -3.779 -0.278 0.352
H -1.218 -2.432 0.855
C 1.063 -1.587 1.613
H -1.209 1.845 0.962
C -1.740 0.910 0.830
H 0.511 -0.863 -3.693
H 0.541 -2.048 2.451
H -4.836 -0.271 0.125
H -3.614 -2.415 0.325
C -1.037 -0.293 0.948
H 0.291 -0.836 -1.387
H -3.619 1.864 0.453
C -3.094 -1.478 0.465
H 3.596 2.729 -0.520
H 2.108 -1.452 1.885
C 0.447 -0.236 1.253
H 1.030 -2.271 0.765
H 3.249 1.917 -2.824
C -3.095 0.922 0.537

## C[C@H](c1ccccc1)c1ccccc1/C=C/N1CCCNC1, C20H24N2

Vibrational wavenumbers, cm⁻¹: 25, 41, 51, 63, 72, 88, 114, 135, 161, 201, 218, 235, 258, 291, 297, 307, 320, 353, 380, 411, 434, 459, 463, 476, 495, 524, 552, 558, 588, 622, 626, 636, 645, 713, 741, 762, 771, 784, 799, 815, 825, 838, 863, 868, 880, 890, 898, 920, 928, 963, 967, 990, 995, 1002, 1003, 1004, 1018, 1037, 1046, 1048, 1058, 1074, 1086, 1101, 1122, 1130, 1146, 1171, 1173, 1178, 1199, 1205, 1213, 1228, 1235, 1247, 1266, 1290, 1310, 1321, 1331, 1339, 1345, 1359, 1360, 1368, 1374, 1378, 1392, 1400, 1408, 1418, 1480, 1483, 1484, 1489, 1494, 1503, 1504, 1509, 1511, 1522, 1530, 1614, 1629, 1645, 1649, 1683, 3013, 3018, 3025, 3030, 3036, 3048, 3078, 3092, 3096, 3116, 3119, 3124, 3147, 3158, 3174, 3176, 3179, 3183, 3186, 3192, 3198, 3203, 3209, 3501
Zero-point energy: 1051.1 kJ/mol
Entropy at 298.15 K (vibrations below 60 cm^-1 counted as 60): 587.3 J/(mol K)
Rotational constants (GHz): 0.403, 0.248, 0.184

46
C[C@H](c1ccccc1)c1ccccc1/C=C/N1CCCNC1
C 2.234 -0.892 -2.389
C 1.870 1.216 -1.259
C -0.503 0.674 3.255
H -1.017 -3.883 -0.221
C 0.732 0.257 2.771
C -3.052 -1.539 1.305
H 3.623 2.439 -1.080
H 2.157 0.379 1.170
C -1.939 -2.586 1.267
H -0.868 0.310 4.205
H 0.821 4.206 0.180
H 1.332 -0.435 3.347
H -2.234 1.888 2.865
H 0.072 2.336 -1.164
C 4.080 0.607 -2.070
N -1.707 -2.143 -1.141
H 4.230 -1.295 -3.057
H 1.835 -1.809 -2.802
C 1.202 0.721 1.546
C -0.041 -0.379 -1.523
C 1.364 -0.014 -1.734
H -2.770 -3.743 -0.357
C -1.268 1.562 2.505
C 0.950 2.176 -0.530
H 2.407 3.485 0.416
H -0.987 -2.108 1.511
N -2.938 -0.540 0.242
C 3.222 1.503 -1.440
H 0.341 -2.414 -1.184
H 5.124 0.857 -2.195
H -1.398 2.709 0.697
H -4.021 -2.034 1.188
H -2.124 -3.367 2.008
C 0.443 1.609 0.785
C -1.854 -3.190 -0.133
C -0.794 2.023 1.281
H -3.064 -1.021 2.263
H 1.909 4.012 -1.200
H -2.674 -0.432 -1.827
C -0.422 -1.648 -1.281
H -2.127 0.041 0.423
H -3.721 -1.731 -1.251
C 3.581 -0.597 -2.547
C -2.799 -1.182 -1.051
H -0.773 0.417 -1.522
C 1.566 3.553 -0.273

## C[C@H](c1ccccc1)c1ccccc1SCN(C)c1nn[nH]n1, C17H19N5S

Vibrational wavenumbers, cm⁻¹: 33, 36, 42, 46, 58, 65, 82, 105, 140, 146, 158, 181, 201, 241, 246, 274, 289, 306, 315, 328, 379, 409, 426, 430, 442, 476, 513, 532, 550, 559, 588, 622, 636, 646, 663, 699, 710, 713, 747, 764, 770, 774, 798, 827, 856, 890, 915, 925, 970, 985, 985, 999, 1002, 1002, 1020, 1040, 1046, 1054, 1064, 1067, 1078, 1096, 1109, 1146, 1156, 1159, 1170, 1172, 1179, 1180, 1199, 1214, 1224, 1246, 1272, 1291, 1294, 1305, 1310, 1341, 1343, 1352, 1374, 1385, 1409, 1453, 1468, 1472, 1487, 1493, 1499, 1502, 1504, 1512, 1521, 1531, 1610, 1612, 1631, 1635, 1650, 3029, 3035, 3052, 3074, 3108, 3114, 3119, 3157, 3159, 3170, 3174, 3180, 3185, 3189, 3194, 3200, 3206, 3207, 3667
Zero-point energy: 894.7 kJ/mol
Entropy at 298.15 K (vibrations below 60 cm^-1 counted as 60): 623.0 J/(mol K)
Rotational constants (GHz): 0.344, 0.235, 0.200

42
C[C@H](c1ccccc1)c1ccccc1SCN(C)c1nn[nH]n1
N 3.915 -1.488 0.512
C -2.044 -2.285 0.963
C 0.634 1.539 -0.310
C 2.400 -0.769 -3.181
N 1.693 -1.551 0.329
H -0.385 1.996 2.883
H -2.329 3.125 1.889
H -2.476 1.518 2.618
H 2.694 -1.803 2.102
H -0.958 -0.720 1.948
C -3.023 -0.287 -0.694
H -1.648 -3.061 1.603
H -0.246 -1.071 -1.100
C -3.406 -1.608 -0.899
C -0.261 1.651 0.770
H 2.027 2.223 3.226
C -2.147 0.050 0.337
C -1.756 1.498 0.563
N 2.762 -1.642 1.112
C 0.258 -0.658 -1.969
C 2.280 -1.310 -0.843
H 3.583 2.066 1.292
C -2.596 2.087 1.696
H 2.667 1.652 -0.967
H -2.004 2.036 -0.354
H -0.271 -0.965 -2.871
H 3.271 -1.414 -3.247
C 1.647 2.035 2.232
C -2.916 -2.612 -0.070
N 1.608 -1.144 -2.024
C 0.276 1.899 2.034
H 1.784 -0.901 -4.068
N 3.634 -1.270 -0.752
H -4.080 -1.854 -1.708
C 2.518 1.950 1.154
H 2.732 0.271 -3.137
H -3.205 -3.641 -0.232
H -3.650 2.044 1.423
C 2.004 1.716 -0.115
S 0.065 1.172 -1.953
C -1.663 -0.963 1.163
H -3.389 0.491 -1.352